Geometry and vibrations (calculated, gas phase, Å, at the energy minimum)

**CC(=O)NCOC(=S)CS, C5H9NO2S2**

19
CC(=O)NCOC(=S)CS C5H9NO2S2
C -0.402 -2.470 -2.253
C 0.425 -1.263 -1.895
O 0.831 -0.470 -2.718
N 0.683 -1.120 -0.552
C 1.329 0.032 -0.048
O 0.409 1.111 0.257
C -0.345 0.999 1.337
S -0.432 -0.291 2.342
C -1.123 2.261 1.569
S -0.128 3.450 2.513
H -1.453 -2.184 -2.251
H -0.264 -3.287 -1.549
H -0.136 -2.791 -3.254
H 0.236 -1.729 0.110
H 1.969 0.447 -0.817
H 1.870 -0.204 0.864
H -1.335 2.745 0.618
H -2.046 2.046 2.096
H -0.087 2.717 3.632

Vibrational wavenumbers, cm⁻¹: 30, 39, 45, 60, 84, 122, 195, 208, 251, 338, 347, 398, 488, 533, 576, 610, 628, 697, 718, 757, 806, 870, 952, 1001, 1022, 1061, 1112, 1144, 1186, 1236, 1263, 1282, 1331, 1350, 1405, 1454, 1466, 1477, 1482, 1496, 1539, 1774, 2700, 3057, 3090, 3109, 3132, 3168, 3170, 3196, 3637
Zero-point energy: 90.2 kcal/mol
Entropy at 298.15 K (vibrations below 60 cm^-1 counted as 60): 465.5 J/(mol K)
Rotational constants (GHz): 1.982, 0.449, 0.400

**CC(=O)NCOC(=S)Cc1ccc(N)cc1, C11H14N2O2S**

30
CC(=O)NCOC(=S)Cc1ccc(N)cc1 C11H14N2O2S
C 0.236 -2.554 -1.113
C -1.094 -2.165 -0.526
O -1.451 -2.493 0.587
N -1.881 -1.387 -1.347
C -2.989 -0.687 -0.807
O -2.561 0.441 -0.009
C -1.983 1.466 -0.628
S -1.945 1.721 -2.243
C -1.262 2.320 0.379
C 0.069 1.656 0.660
C 1.230 2.098 0.031
C 2.443 1.453 0.230
C 2.520 0.333 1.060
N 3.748 -0.282 1.312
C 1.356 -0.121 1.683
C 0.149 0.533 1.484
H 0.957 -1.777 -0.853
H 0.558 -3.491 -0.671
H 0.197 -2.645 -2.197
H -1.459 -0.988 -2.168
H -3.515 -1.319 -0.102
H -3.631 -0.329 -1.606
H -1.861 2.379 1.287
H -1.116 3.314 -0.032
H 1.186 2.955 -0.629
H 3.337 1.820 -0.258
H 4.432 -0.166 0.584
H 3.680 -1.242 1.607
H 1.394 -0.991 2.326
H -0.744 0.148 1.958

Vibrational wavenumbers, cm⁻¹: 18, 42, 49, 64, 71, 89, 98, 133, 192, 202, 243, 289, 327, 348, 367, 397, 409, 418, 454, 487, 514, 558, 601, 607, 621, 643, 651, 707, 716, 758, 789, 829, 850, 853, 866, 912, 954, 974, 995, 1001, 1033, 1061, 1087, 1112, 1122, 1146, 1176, 1201, 1214, 1239, 1265, 1304, 1307, 1318, 1331, 1351, 1360, 1402, 1446, 1471, 1476, 1480, 1482, 1495, 1534, 1556, 1632, 1655, 1672, 1772, 3045, 3069, 3118, 3124, 3147, 3167, 3169, 3174, 3186, 3196, 3198, 3569, 3618, 3674
Zero-point energy: 151.9 kcal/mol
Entropy at 298.15 K (vibrations below 60 cm^-1 counted as 60): 538.7 J/(mol K)
Rotational constants (GHz): 0.624, 0.395, 0.295